Conformers of CCc1ccc(NC(C)=O)o1, calculated (isolated molecules, atoms numbered as in the SMILES, hydrogens last, machine-learned potential, ±0.4 kJ/mol):

conformer	shape	ΔE (kJ/mol)
1	C1-C2-C3-C4 -116°; C5-C6-N7-C8 2°; C6-N7-C8-C9 178°	0.00
2	C1-C2-C3-C4 117°; C5-C6-N7-C8 -108°; C6-N7-C8-C9 7°	2.34
3	C1-C2-C3-C4 0°; C5-C6-N7-C8 -107°; C6-N7-C8-C9 7°	2.51
4	C1-C2-C3-C4 118°; C5-C6-N7-C8 -10°; C6-N7-C8-C9 0°	8.66
5	C1-C2-C3-C4 -115°; C5-C6-N7-C8 -3°; C6-N7-C8-C9 0°	8.78